**Calculated electron affinities of radicals (gas phase, 298.15 K, ±0.03 eV)**

| radical | anion | electron affinity (eV) |
| --- | --- | --- |
| N[C](NC(=O)c1ccccc1)C(=O)O | N[C-](NC(=O)c1ccccc1)C(=O)O | 1.709 |
| NC([N]C(=O)c1ccccc1)C(=O)O | NC([N-]C(=O)c1ccccc1)C(=O)O | 3.950 |